# Isomers (computed, gas phase, 298.15 K, ±0.8 kJ/mol)

## C5H9NO3

isomer: enthalpy above the lowest of these (kJ/mol)
N[C@@H]1C(=O)OC[C@H]1CO: 1.8
N[C@@H]1C(=O)OC[C@@H]1CO: 0.0

## C8H10O2S

C#CC/C=C\C(=C)S(C)(=O)=O: 8.9
C#CC/C=C/C(=C)S(C)(=O)=O: 0.0

## C5H6FNO

N#C/C=C\[C@@H](O)CF: 3.1
N#C/C=C/[C@@H](O)CF: 0.0

## C17H25N3

c1ccc2c(c1)CCC[C@@H]2/N=N/[C@H]1CCCCCCN1: 1.1
c1ccc2c(c1)CCC[C@@H]2/N=N/[C@@H]1CCCCCCN1: 0.0